Calculated geometry (isolated molecules, Å, at the energy minimum)

45
C13H29OPSi
H -1.83 1.78 -0.28
H 0.87 4.33 -1.65
C -0.15 -4.50 0.20
C -2.41 1.45 1.74
H 1.86 -5.32 -2.24
H -0.52 5.06 0.99
H 0.15 1.43 -1.62
H -2.66 1.56 3.67
C 0.22 4.09 -0.80
H 1.09 -1.45 2.24
C 0.95 1.55 -0.88
C 0.63 0.79 0.43
H -0.33 6.15 -0.38
C 0.03 -1.43 2.00
H 1.73 3.13 0.36
Si 0.58 -3.47 -1.19
H -2.20 0.37 1.71
C -1.57 2.18 0.71
O -2.10 1.99 3.02
C 2.10 -4.33 -1.85
C 1.07 -1.76 -0.60
H 1.98 -1.79 -0.00
H 2.56 -3.75 -2.65
H 0.54 -4.58 1.05
C 0.78 2.87 -0.10
H 1.55 0.64 0.99
H 2.85 -4.46 -1.06
P -0.24 -0.82 0.28
C -0.07 2.09 0.95
H -3.47 1.59 1.51
H -0.76 3.85 -1.23
H -0.39 -2.43 2.13
H -1.01 -4.27 -2.91
H -0.28 -2.74 -3.39
H -0.47 -0.76 2.70
C -0.69 -3.30 -2.55
H 1.91 1.36 -1.36
H 1.30 -1.19 -1.51
H -1.57 -2.76 -2.19
H 0.13 2.34 1.99
H -1.88 3.23 0.72
H -1.08 -4.07 0.56
H 1.08 5.58 0.50
H -0.36 -5.51 -0.15
C 0.10 5.29 0.13

Structure: CC[C@@H]1C[C@H]([P@](C)C[Si](C)(C)C)[C@@H]1CCO

42
C17H20N4S
H 6.70 1.23 -0.03
H 1.03 -1.95 1.79
H -1.29 -1.78 2.15
H 1.67 0.30 2.73
C -2.09 -0.15 0.08
H 4.99 1.10 -1.60
C -1.68 0.22 1.47
S -3.72 -2.22 1.06
H -0.59 -0.54 3.17
C -1.63 0.56 -1.03
H 5.26 2.81 -1.30
C 1.55 1.37 0.83
C -2.00 0.22 -2.33
H -1.63 0.79 -3.16
H 3.73 -0.39 1.56
C 3.52 2.01 -0.38
C -4.25 -2.78 -1.51
C 2.85 1.10 0.40
N 2.92 -0.15 1.01
N 5.77 1.44 0.29
H -5.26 -3.82 0.14
C 4.93 1.87 -0.84
N 0.82 2.40 0.54
N 1.42 3.31 -0.28
H -1.19 1.20 1.45
C 0.57 -1.03 1.42
C -0.77 -0.82 2.12
H -3.15 -1.13 -3.56
H -2.57 0.33 2.09
C 1.57 0.08 1.66
C -4.94 -2.82 -0.15
H 3.06 3.90 -1.31
H -5.80 -2.16 -0.12
C 2.68 3.10 -0.68
H -3.64 -3.68 -1.64
C -3.35 -1.57 -1.47
C -2.86 -0.86 -2.55
H -4.97 -2.73 -2.32
H 0.43 -1.16 0.35
H 5.85 2.19 0.96
H -0.97 1.41 -0.87
C -2.97 -1.21 -0.17

Structure: NCc1cnnc2c1N[C@@H]2CCCc1cccc2c1SCC2

33
C13H15Br2N3
C -1.34 -0.50 0.53
C -1.51 0.79 -0.27
H -1.13 -2.69 1.62
N -0.17 -2.42 1.41
C -0.17 -1.47 0.29
Br -1.99 0.44 -2.16
N 0.64 -3.56 1.15
C -0.38 -2.25 -1.04
H -1.90 3.31 0.36
C -1.60 -3.06 -0.98
C 1.81 2.67 -0.38
Br -1.33 0.13 2.40
C 0.91 1.60 -0.47
H 0.97 -0.08 -1.78
C 1.42 0.24 -0.84
H 2.49 0.32 -1.03
C 1.21 -0.81 0.26
C 0.05 4.18 0.23
H -0.29 5.17 0.51
H 2.11 4.75 0.03
H 1.07 -3.83 2.02
H -2.27 -1.06 0.46
N -2.55 -3.70 -0.85
H 1.93 -1.62 0.14
C -0.85 3.13 0.15
H 0.47 -2.92 -1.15
C 1.39 3.95 -0.04
H 0.07 -4.34 0.84
H 2.85 2.48 -0.59
H 1.38 -0.36 1.23
H -2.43 1.23 0.09
H -0.43 -1.60 -1.91
C -0.44 1.85 -0.20

Structure: N#CC[C@@]1(NN)CCc2ccccc2[C@@H](Br)[C@@H]1Br

33
C13H15Br2N3
C 2.27 0.20 -1.78
C -1.76 -0.54 0.49
H 0.02 -1.45 1.23
H 0.24 1.70 -0.94
H 1.67 0.56 -2.61
C -0.07 1.24 1.15
N 3.32 0.16 0.86
H 0.41 0.60 1.90
H 4.14 -0.20 0.39
H -2.32 2.69 1.34
C -4.12 0.01 0.36
H 2.99 0.96 -1.51
H 1.66 1.92 0.09
H 0.88 -2.07 -1.11
H 3.48 0.09 1.85
C 0.34 -1.17 -0.84
C -0.59 -1.48 0.33
H -3.29 -1.92 -0.09
C -1.48 0.78 0.90
C -3.08 -0.91 0.23
C 0.80 1.27 -0.10
C -3.85 1.31 0.76
C 1.38 -0.07 -0.54
H 2.47 -1.58 0.29
H -5.13 -0.30 0.15
H -0.11 2.24 1.57
H -4.65 2.03 0.87
N 2.18 -0.65 0.56
Br -1.12 -3.35 0.21
C 2.99 -1.00 -2.18
Br -0.69 -0.78 -2.45
N 3.56 -1.99 -2.40
C -2.53 1.68 1.02

Structure: N#CC[C@@]1(NN)CCc2ccccc2[C@@H](Br)[C@H]1Br

33
C13H15Br2N3
C -2.01 1.37 1.86
C 1.69 0.51 0.13
C -0.40 1.44 -0.96
H -2.26 0.42 -1.40
N -1.71 2.36 2.37
H -0.68 2.06 -0.10
H -0.82 -0.50 -1.76
H -0.47 -1.46 1.96
C -0.18 -1.00 1.02
N -2.25 -1.79 -0.13
H -0.63 2.04 -1.84
C 3.06 0.23 0.07
H 3.53 -0.27 0.90
Br 1.84 -0.36 2.90
H -3.35 0.32 0.68
C 3.81 0.59 -1.04
H -3.33 -3.16 0.80
C 1.84 1.51 -2.06
C -1.26 0.17 -1.02
Br 0.74 -2.46 0.08
H -1.71 -3.40 0.97
C 0.82 0.12 1.30
H -1.75 -2.24 -0.88
C 3.20 1.23 -2.11
C -2.44 0.12 1.24
C 1.07 1.16 -0.95
H 4.87 0.36 -1.07
C -1.48 -0.61 0.27
H 1.36 2.01 -2.89
N -2.45 -2.70 0.95
H -2.70 -0.59 2.03
H 0.27 0.99 1.64
H 3.78 1.52 -2.98

Structure: N#CC[C@@]1(NN)CCc2ccccc2[C@H](Br)[C@@H]1Br

33
C13H15Br2N3
C 0.38 2.95 -0.21
C -0.86 -1.55 0.27
C -1.89 -3.24 1.68
H 1.13 -2.34 2.89
C 0.27 -2.36 2.23
H -2.73 -3.89 1.89
H -1.11 1.26 -1.80
H 1.80 0.29 -1.56
Br 0.12 -1.48 -2.42
C -1.92 -2.41 0.56
C 0.54 1.43 -0.44
C -0.99 -0.71 -0.96
Br -2.25 1.34 0.38
C -0.81 0.81 -0.85
H 1.38 3.38 -0.22
H -0.75 -3.84 3.39
C -0.45 3.67 -1.19
H 1.96 2.21 -3.16
H 2.03 1.42 1.05
C 1.44 -0.63 0.86
N 1.15 1.79 -2.73
C 0.26 -1.52 1.11
H -0.06 3.13 0.77
H 1.94 -0.93 -0.07
H 0.82 1.05 -3.33
H -1.98 -0.86 -1.37
C -0.79 -3.21 2.52
N 1.57 1.27 -1.47
C 1.12 0.86 0.86
H -2.78 -2.43 -0.10
N -1.13 4.27 -1.90
H 2.17 -0.81 1.65
H 0.42 1.07 1.68

Structure: N#CC[C@@]1(NN)CCc2ccccc2[C@H](Br)[C@H]1Br